Bond dissociation enthalpy by substituent (calculated, gas phase, 298.15 K, machine-learned potential, ±2 kJ/mol)

substituent: molecule, product, bond dissociation enthalpy (kJ/mol)
- aminomethyl: CC(=O)CNC(=O)NCN, CC(=O)CN[C]=O + [NH]CN, 392.9
- tert-butyl: CC(=O)CNC(=O)NC(C)(C)C, CC(=O)CN[C]=O + CC(C)(C)[NH], 393.5
- 2-hydroxyethyl: CC(=O)CNC(=O)NCCO, CC(=O)CN[C]=O + [NH]CCO, 394.6
- carboxymethyl: CC(=O)CNC(=O)NCC(=O)O, CC(=O)CN[C]=O + [NH]CC(=O)O, 397.7
- methoxymethyl: COCNC(=O)NCC(C)=O, COC[NH] + CC(=O)CN[C]=O, 397.7
- hydroxymethyl: CC(=O)CNC(=O)NCO, CC(=O)CN[C]=O + [NH]CO, 405.9
- H: CC(=O)CNC(N)=O, CC(=O)CN[C]=O + [NH2], 407.9
- formyl: CC(=O)CNC(=O)NC=O, CC(=O)CN[C]=O + [NH]C=O, 434.9

- fluoro: C#CC1CCN(F)CC1, C#CC1[CH]CN(F)CC1 + [H], 419.7
- acetoxy: C#CC1CCN(OC(C)=O)CC1, C#CC1[CH]CN(OC(C)=O)CC1 + [H], 421.8
- H: C#CC1CCNCC1, C#CC1[CH]CNCC1 + [H], 421.8
- vinyl: C#CC1CCN(C=C)CC1, C#CC1[CH]CN(C=C)CC1 + [H], 423.4
- hydroxy: C#CC1CCN(O)CC1, C#CC1[CH]CN(O)CC1 + [H], 423.7
- amino: C#CC1CCN(N)CC1, C#CC1[CH]CN(N)CC1 + [H], 423.7
- bromo: C#CC1CCN(Br)CC1, C#CC1[CH]CN(Br)CC1 + [H], 423.8
- methoxy: C#CC1CCN(OC)CC1, C#CC1[CH]CN(OC)CC1 + [H], 423.9
- ethyl: C#CC1CCN(CC)CC1, C#CC1[CH]CN(CC)CC1 + [H], 424.2
- chloro: C#CC1CCN(Cl)CC1, C#CC1[CH]CN(Cl)CC1 + [H], 424.2
- benzyl: C#CC1CCN(Cc2ccccc2)CC1, C#CC1[CH]CN(Cc2ccccc2)CC1 + [H], 424.3
- nitro: C#CC1CCN([N+](=O)[O-])CC1, C#CC1[CH]CN([N+](=O)[O-])CC1 + [H], 424.3
- cyclopropyl: C#CC1CCN(C2CC2)CC1, C#CC1[CH]CN(C2CC2)CC1 + [H], 424.5
- methyl: C#CC1CCN(C)CC1, C#CC1[CH]CN(C)CC1 + [H], 424.5
- tert-butyl: C#CC1CCN(C(C)(C)C)CC1, C#CC1[CH]CN(C(C)(C)C)CC1 + [H], 424.6
- mercapto: C#CC1CCN(S)CC1, C#CC1[CH]CN(S)CC1 + [H], 425.0
- acetamido: C#CC1CCN(NC(C)=O)CC1, C#CC1[CH]CN(NC(C)=O)CC1 + [H], 425.1
- aminomethyl: C#CC1CCN(CN)CC1, C#CC1[CH]CN(CN)CC1 + [H], 425.1
- hydroxymethyl: C#CC1CCN(CO)CC1, C#CC1[CH]CN(CO)CC1 + [H], 425.2
- dimethylamino: C#CC1CCN(N(C)C)CC1, C#CC1[CH]CN(N(C)C)CC1 + [H], 425.3
- phenyl: C#CC1CCN(c2ccccc2)CC1, C#CC1[CH]CN(c2ccccc2)CC1 + [H], 425.3
- methylthio: C#CC1CCN(SC)CC1, C#CC1[CH]CN(SC)CC1 + [H], 425.4
- isopropyl: C#CC1CCN(C(C)C)CC1, C#CC1[CH]CN(C(C)C)CC1 + [H], 425.5
- acetyl: C#CC1CCN(C(C)=O)CC1, C#CC1[CH]CN(C(C)=O)CC1 + [H], 425.8
- methoxycarbonyl: C#CC1CCN(C(=O)OC)CC1, C#CC1[CH]CN(C(=O)OC)CC1 + [H], 425.8
- cyano: C#CC1CCN(C#N)CC1, C#CC1[CH]CN(C#N)CC1 + [H], 425.8
- carboxy: C#CC1CCN(C(=O)O)CC1, C#CC1[CH]CN(C(=O)O)CC1 + [H], 426.0
- formyl: C#CC1CCN(C=O)CC1, C#CC1[CH]CN(C=O)CC1 + [H], 426.1
- ethynyl: C#CC1CCN(C#C)CC1, C#CC1[CH]CN(C#C)CC1 + [H], 426.2
- carbamoyl: C#CC1CCN(C(N)=O)CC1, C#CC1[CH]CN(C(N)=O)CC1 + [H], 426.7
- trifluoromethyl: C#CC1CCN(C(F)(F)F)CC1, C#CC1[CH]CN(C(F)(F)F)CC1 + [H], 426.7
- methylsulfonyl: C#CC1CCN(S(C)(=O)=O)CC1, C#CC1[CH]CN(S(C)(=O)=O)CC1 + [H], 427.4

- vinyl: C=CCOc1cccc(-c2ccccc2)c1, [CH2]C=C + [O]c1cccc(-c2ccccc2)c1, 216.8
- ethynyl: C#CCOc1cccc(-c2ccccc2)c1, C#C[CH2] + [O]c1cccc(-c2ccccc2)c1, 221.7
- cyano: N#CCOc1cccc(-c2ccccc2)c1, [CH2]C#N + [O]c1cccc(-c2ccccc2)c1, 231.4
- formyl: O=CCOc1cccc(-c2ccccc2)c1, [CH2]C=O + [O]c1cccc(-c2ccccc2)c1, 241.9
- carboxy: O=C(O)COc1cccc(-c2ccccc2)c1, [CH2]C(=O)O + [O]c1cccc(-c2ccccc2)c1, 249.7
- methylthio: CSCOc1cccc(-c2ccccc2)c1, [CH2]SC + [O]c1cccc(-c2ccccc2)c1, 250.4
- methoxycarbonyl: COC(=O)COc1cccc(-c2ccccc2)c1, [CH2]C(=O)OC + [O]c1cccc(-c2ccccc2)c1, 252.1
- acetyl: CC(=O)COc1cccc(-c2ccccc2)c1, [CH2]C(C)=O + [O]c1cccc(-c2ccccc2)c1, 252.8
- mercapto: SCOc1cccc(-c2ccccc2)c1, [CH2]S + [O]c1cccc(-c2ccccc2)c1, 253.4
- dimethylamino: CN(C)COc1cccc(-c2ccccc2)c1, [CH2]N(C)C + [O]c1cccc(-c2ccccc2)c1, 264.1
- carbamoyl: NC(=O)COc1cccc(-c2ccccc2)c1, [CH2]C(N)=O + [O]c1cccc(-c2ccccc2)c1, 268.3
- acetamido: CC(=O)NCOc1cccc(-c2ccccc2)c1, [CH2]NC(C)=O + [O]c1cccc(-c2ccccc2)c1, 270.7
- cyclopropyl: c1ccc(-c2cccc(OCC3CC3)c2)cc1, [O]c1cccc(-c2ccccc2)c1 + [CH2]C1CC1, 270.9
- H: COc1cccc(-c2ccccc2)c1, [CH3] + [O]c1cccc(-c2ccccc2)c1, 273.0
- amino: NCOc1cccc(-c2ccccc2)c1, [CH2]N + [O]c1cccc(-c2ccccc2)c1, 273.2
- trifluoromethyl: FC(F)(F)COc1cccc(-c2ccccc2)c1, [CH2]C(F)(F)F + [O]c1cccc(-c2ccccc2)c1, 275.1
- methylsulfonyl: CS(=O)(=O)COc1cccc(-c2ccccc2)c1, [CH2]S(C)(=O)=O + [O]c1cccc(-c2ccccc2)c1, 276.1
- chloro: ClCOc1cccc(-c2ccccc2)c1, [CH2]Cl + [O]c1cccc(-c2ccccc2)c1, 276.3
- nitro: O=[N+]([O-])COc1cccc(-c2ccccc2)c1, [CH2][N+](=O)[O-] + [O]c1cccc(-c2ccccc2)c1, 276.5
- bromo: BrCOc1cccc(-c2ccccc2)c1, [CH2]Br + [O]c1cccc(-c2ccccc2)c1, 279.7
- methyl: CCOc1cccc(-c2ccccc2)c1, [CH2]C + [O]c1cccc(-c2ccccc2)c1, 282.5
- ethyl: CCCOc1cccc(-c2ccccc2)c1, [CH2]CC + [O]c1cccc(-c2ccccc2)c1, 283.9
- isopropyl: CC(C)COc1cccc(-c2ccccc2)c1, [CH2]C(C)C + [O]c1cccc(-c2ccccc2)c1, 285.9
- aminomethyl: NCCOc1cccc(-c2ccccc2)c1, [CH2]CN + [O]c1cccc(-c2ccccc2)c1, 286.8
- hydroxymethyl: OCCOc1cccc(-c2ccccc2)c1, [CH2]CO + [O]c1cccc(-c2ccccc2)c1, 287.7
- tert-butyl: CC(C)(C)COc1cccc(-c2ccccc2)c1, [CH2]C(C)(C)C + [O]c1cccc(-c2ccccc2)c1, 288.7
- acetoxy: CC(=O)OCOc1cccc(-c2ccccc2)c1, [CH2]OC(C)=O + [O]c1cccc(-c2ccccc2)c1, 290.2
- methoxy: COCOc1cccc(-c2ccccc2)c1, [CH2]OC + [O]c1cccc(-c2ccccc2)c1, 291.5
- hydroxy: OCOc1cccc(-c2ccccc2)c1, [CH2]O + [O]c1cccc(-c2ccccc2)c1, 293.0
- fluoro: FCOc1cccc(-c2ccccc2)c1, [CH2]F + [O]c1cccc(-c2ccccc2)c1, 309.3